# Conformers (calculated, isolated molecules, atoms numbered as in the SMILES, hydrogens last, machine-learned potential, ±0.4 kJ/mol)

## C[C@@]12C[C@@H](S(N)(=O)=O)[C@H](F)O[C@H]1CN2[Si](C)(C)C

{"conformer": "1", "shape": "C3-C4-S5-N6 -166°; C4-S5-N6-H25 -59°; C13-N14-Si15-C16 177°", "energy_above_the_lowest_kj_per_mol": 0.0}
{"conformer": "2", "shape": "C3-C4-S5-N6 -167°; C4-S5-N6-H25 -130°; C13-N14-Si15-C16 -64°", "energy_above_the_lowest_kj_per_mol": 1.9}
{"conformer": "3", "shape": "C3-C4-S5-N6 -167°; C4-S5-N6-H25 -60°; C13-N14-Si15-C16 59°", "energy_above_the_lowest_kj_per_mol": 4.5}
{"conformer": "4", "shape": "C3-C4-S5-N6 -61°; C4-S5-N6-H25 -110°; C13-N14-Si15-C16 -66°", "energy_above_the_lowest_kj_per_mol": 4.6}

## CC(C)CCCCCc1ccccc1

{"conformer": "1", "shape": "C1-C2-C4-C5 176°; C2-C4-C5-C6 -173°; C4-C5-C6-C7 -179°; C5-C6-C7-C8 -177°; C6-C7-C8-C9 -63°", "energy_above_the_lowest_kj_per_mol": 0.0}
{"conformer": "2", "shape": "C1-C2-C4-C5 -175°; C2-C4-C5-C6 175°; C4-C5-C6-C7 174°; C5-C6-C7-C8 64°; C6-C7-C8-C9 61°", "energy_above_the_lowest_kj_per_mol": 0.6}
{"conformer": "3", "shape": "C1-C2-C4-C5 57°; C2-C4-C5-C6 57°; C4-C5-C6-C7 173°; C5-C6-C7-C8 178°; C6-C7-C8-C9 60°", "energy_above_the_lowest_kj_per_mol": 1.0}
{"conformer": "4", "shape": "C1-C2-C4-C5 61°; C2-C4-C5-C6 171°; C4-C5-C6-C7 57°; C5-C6-C7-C8 59°; C6-C7-C8-C9 62°", "energy_above_the_lowest_kj_per_mol": 1.8}
{"conformer": "5", "shape": "C1-C2-C4-C5 -63°; C2-C4-C5-C6 -171°; C4-C5-C6-C7 -64°; C5-C6-C7-C8 -176°; C6-C7-C8-C9 180°", "energy_above_the_lowest_kj_per_mol": 1.8}

## NCC[C@@H](F)CO

{"conformer": "1", "shape": "H8-N1-C2-C3 -66°; N1-C2-C3-C4 -81°; C2-C3-C4-F5 -59°; C3-C4-C6-O7 -64°; C4-C6-O7-H17 62°; hydrogen bond O7-H···N1 1.84 Å", "energy_above_the_lowest_kj_per_mol": 0.0}
{"conformer": "2", "shape": "H8-N1-C2-C3 -80°; N1-C2-C3-C4 58°; C2-C3-C4-F5 55°; C3-C4-C6-O7 179°; C4-C6-O7-H17 56°", "energy_above_the_lowest_kj_per_mol": 4.2}
{"conformer": "3", "shape": "H8-N1-C2-C3 -57°; N1-C2-C3-C4 -52°; C2-C3-C4-F5 -166°; C3-C4-C6-O7 86°; C4-C6-O7-H17 -31°; hydrogen bond O7-H···N1 1.93 Å", "energy_above_the_lowest_kj_per_mol": 5.3}
{"conformer": "4", "shape": "H8-N1-C2-C3 -69°; N1-C2-C3-C4 180°; C2-C3-C4-F5 60°; C3-C4-C6-O7 -180°; C4-C6-O7-H17 56°", "energy_above_the_lowest_kj_per_mol": 5.9}
{"conformer": "5", "shape": "H8-N1-C2-C3 177°; N1-C2-C3-C4 65°; C2-C3-C4-F5 163°; C3-C4-C6-O7 -54°; C4-C6-O7-H17 -61°", "energy_above_the_lowest_kj_per_mol": 7.2}